Conformers of CO[C@@H]1C[C@@H](SCS(N)(=O)=O)C[C@H]1Br, calculated (isolated molecules, atoms numbered as in the SMILES, hydrogens last, machine-learned potential, ±0.1 kcal/mol):

conformer	shape	relative energy (kcal/mol)
1	C1-O2-C3-C4 -167°; C4-C5-S6-C7 -139°; C5-S6-C7-S8 -75°; S6-C7-S8-N9 -55°; C7-S8-N9-H24 57°	0.00
2	C1-O2-C3-C4 -167°; C4-C5-S6-C7 66°; C5-S6-C7-S8 111°; S6-C7-S8-N9 54°; C7-S8-N9-H24 126°	0.16
3	C1-O2-C3-C4 -172°; C4-C5-S6-C7 -134°; C5-S6-C7-S8 -75°; S6-C7-S8-N9 -54°; C7-S8-N9-H24 59°	0.35
4	C1-O2-C3-C4 -79°; C4-C5-S6-C7 -54°; C5-S6-C7-S8 -75°; S6-C7-S8-N9 -60°; C7-S8-N9-H24 -129°	0.84
5	C1-O2-C3-C4 -172°; C4-C5-S6-C7 -59°; C5-S6-C7-S8 -78°; S6-C7-S8-N9 179°; C7-S8-N9-H24 -115°	1.44